Bond dissociation enthalpies, computed (gas phase, 298.15 K, ±0.6 kcal/mol):

CC(=O)OCNS(=O)(=O)c1cccc(Cl)c1

| bond | radicals formed | bond dissociation enthalpy (kcal/mol) |
| --- | --- | --- |
| C-C | [CH3] + O=[C]OCNS(=O)(=O)c1cccc(Cl)c1 | 96.7 |
| C-O | C[C]=O + [O]CNS(=O)(=O)c1cccc(Cl)c1 | 102.6 |
| C-O | CC([O])=O + [CH2]NS(=O)(=O)c1cccc(Cl)c1 | 89.9 |
| C-N | [CH2]OC(C)=O + [NH]S(=O)(=O)c1cccc(Cl)c1 | 95.0 |
| N-S | CC(=O)OC[NH] + O=[S](=O)c1cccc(Cl)c1 | 78.6 |
| C-S | CC(=O)OCN[S](=O)=O + Clc1c[c]ccc1 | 86.2 |
| C-Cl | CC(=O)OCNS(=O)(=O)c1c[c]ccc1 + [Cl] | 96.5 |
| C-H | [CH2]C(=O)OCNS(=O)(=O)c1cccc(Cl)c1 + [H] | 98.7 |
| C-H | CC(=O)O[CH]NS(=O)(=O)c1cccc(Cl)c1 + [H] | 100.4 |
| N-H | CC(=O)OC[N]S(=O)(=O)c1cccc(Cl)c1 + [H] | 107.8 |
| C-H | CC(=O)OCNS(=O)(=O)c1[c]ccc(Cl)c1 + [H] | 115.1 |
| C-H | CC(=O)OCNS(=O)(=O)c1c[c]cc(Cl)c1 + [H] | 113.5 |
| C-H | CC(=O)OCNS(=O)(=O)c1cc[c]c(Cl)c1 + [H] | 114.8 |
| C-H | CC(=O)OCNS(=O)(=O)c1[c]c(Cl)ccc1 + [H] | 116.2 |

CC(=O)OCNS(=O)(=O)c1cccc(F)c1

| bond | radicals formed | bond dissociation enthalpy (kcal/mol) |
| --- | --- | --- |
| C-C | [CH3] + O=[C]OCNS(=O)(=O)c1cccc(F)c1 | 96.5 |
| C-O | C[C]=O + [O]CNS(=O)(=O)c1cccc(F)c1 | 102.3 |
| C-O | CC([O])=O + [CH2]NS(=O)(=O)c1cccc(F)c1 | 89.6 |
| C-N | [CH2]OC(C)=O + [NH]S(=O)(=O)c1cccc(F)c1 | 94.7 |
| N-S | CC(=O)OC[NH] + O=[S](=O)c1cccc(F)c1 | 78.3 |
| C-S | CC(=O)OCN[S](=O)=O + Fc1c[c]ccc1 | 86.0 |
| C-F | CC(=O)OCNS(=O)(=O)c1c[c]ccc1 + [F] | 125.9 |
| C-H | [CH2]C(=O)OCNS(=O)(=O)c1cccc(F)c1 + [H] | 98.9 |
| C-H | CC(=O)O[CH]NS(=O)(=O)c1cccc(F)c1 + [H] | 100.4 |
| N-H | CC(=O)OC[N]S(=O)(=O)c1cccc(F)c1 + [H] | 107.5 |
| C-H | CC(=O)OCNS(=O)(=O)c1[c]ccc(F)c1 + [H] | 116.1 |
| C-H | CC(=O)OCNS(=O)(=O)c1c[c]cc(F)c1 + [H] | 113.5 |
| C-H | CC(=O)OCNS(=O)(=O)c1cc[c]c(F)c1 + [H] | 115.6 |
| C-H | CC(=O)OCNS(=O)(=O)c1[c]c(F)ccc1 + [H] | 116.9 |

CC(=O)OCNS(=O)(=O)c1cccc(N(C)C)c1

| bond | radicals formed | bond dissociation enthalpy (kcal/mol) |
| --- | --- | --- |
| C-C | [CH3] + CN(C)c1cccc(S(=O)(=O)NCO[C]=O)c1 | 96.0 |
| C-O | C[C]=O + CN(C)c1cccc(S(=O)(=O)NC[O])c1 | 101.6 |
| C-O | CC([O])=O + [CH2]NS(=O)(=O)c1cccc(N(C)C)c1 | 88.9 |
| C-N | [CH2]OC(C)=O + CN(C)c1cccc(S([NH])(=O)=O)c1 | 93.8 |
| N-S | CC(=O)OC[NH] + CN(C)c1cccc([S](=O)=O)c1 | 77.0 |
| C-S | CC(=O)OCN[S](=O)=O + CN(C)c1c[c]ccc1 | 87.0 |
| C-N | CC(=O)OCNS(=O)(=O)c1c[c]ccc1 + C[N]C | 95.3 |
| C-N | C[N]c1cccc(S(=O)(=O)NCOC(C)=O)c1 + [CH3] | 70.4 |
| C-H | [CH2]C(=O)OCNS(=O)(=O)c1cccc(N(C)C)c1 + [H] | 100.8 |
| C-H | CC(=O)O[CH]NS(=O)(=O)c1cccc(N(C)C)c1 + [H] | 100.8 |
| N-H | CC(=O)OC[N]S(=O)(=O)c1cccc(N(C)C)c1 + [H] | 107.5 |
| C-H | CC(=O)OCNS(=O)(=O)c1[c]ccc(N(C)C)c1 + [H] | 115.6 |
| C-H | CC(=O)OCNS(=O)(=O)c1c[c]cc(N(C)C)c1 + [H] | 112.5 |
| C-H | CC(=O)OCNS(=O)(=O)c1cc[c]c(N(C)C)c1 + [H] | 111.6 |
| C-H | [CH2]N(C)c1cccc(S(=O)(=O)NCOC(C)=O)c1 + [H] | 89.2 |
| C-H | CC(=O)OCNS(=O)(=O)c1[c]c(N(C)C)ccc1 + [H] | 113.7 |